Isomers of C6H9N3O (computed, isolated molecules, 298.15 K, ±0.5 kcal/mol)

isomer: relative enthalpy (kcal/mol)
N#CN1CC[C@@H](C(N)=O)C1: 0.0
C=C[C@@H](N)C(=O)NCC#N: 11.1